# Enthalpies of homolysis (computed, gas phase, 298.15 K, ±1.9 kJ/mol)

## OC=CC=NCO

| bond | radicals formed | enthalpy of homolysis (kJ/mol) |
| --- | --- | --- |
| C-O | [OH] + [CH]=CC=NCO | 498 |
| C-H | O[C]=CC=NCO + [H] | 490 |
| C-H | OC=[C]C=NCO + [H] | 490 |
| C-C | [CH]=CO + [CH]=NCO | 480 |
| O-H | [O]CN=CC=CO + [H] | 435 |
| C-H | OC=C[C]=NCO + [H] | 419 |
| O-H | [O]C=CC=NCO + [H] | 369 |
| C-H | O[CH]N=CC=CO + [H] | 337 |
| C-O | [CH2]N=CC=CO + [OH] | 335 |
| C-N | [N]=CC=CO + [CH2]O | 332 |

## Nc1ccc(F)cc1

| bond | radicals formed | enthalpy of homolysis (kJ/mol) |
| --- | --- | --- |
| C-F | Nc1cc[c]cc1 + [F] | 529 |
| C-H | Nc1c[c]c(F)cc1 + [H] | 481 |
| C-H | Nc1[c]cc(F)cc1 + [H] | 475 |
| C-N | [NH2] + Fc1cc[c]cc1 | 434 |
| N-H | [NH]c1ccc(F)cc1 + [H] | 376 |

## CCC(=O)OCN(C)C

| bond | radicals formed | enthalpy of homolysis (kJ/mol) |
| --- | --- | --- |
| C-H | [CH2]CC(=O)OCN(C)C + [H] | 424 |
| C-O | CC[C]=O + CN(C)C[O] | 416 |
| C-H | CCC(=O)O[CH]N(C)C + [H] | 401 |
| C-H | [CH2]N(C)COC(=O)CC + [H] | 393 |
| C-H | C[CH]C(=O)OCN(C)C + [H] | 392 |
| C-C | [CH2]C + CN(C)CO[C]=O | 381 |
| C-C | [CH3] + [CH2]C(=O)OCN(C)C | 361 |
| C-O | CCC([O])=O + [CH2]N(C)C | 356 |
| C-N | [CH2]OC(=O)CC + C[N]C | 348 |
| C-N | CCC(=O)OC[N]C + [CH3] | 340 |

## NCC=CC(=O)CS

| bond | radicals formed | enthalpy of homolysis (kJ/mol) |
| --- | --- | --- |
| C-H | NCC=[C]C(=O)CS + [H] | 456 |
| C-H | NC[C]=CC(=O)CS + [H] | 455 |
| N-H | [NH]CC=CC(=O)CS + [H] | 422 |
| C-C | [CH]=CCN + O=[C]CS | 407 |
| C-C | [CH2]N + [CH]=CC(=O)CS | 395 |
| S-H | NCC=CC(=O)C[S] + [H] | 366 |
| C-H | NCC=CC(=O)[CH]S + [H] | 337 |
| C-C | NCC=C[C]=O + [CH2]S | 320 |
| C-H | N[CH]C=CC(=O)CS + [H] | 302 |
| C-N | [NH2] + [CH2]C=CC(=O)CS | 286 |
| C-S | [CH2]C(=O)C=CCN + [SH] | 285 |

## CC(=O)CC(C)=O

| bond | radicals formed | enthalpy of homolysis (kJ/mol) |
| --- | --- | --- |
| C-H | [CH2]C(=O)CC(C)=O + [H] | 403 |
| C-H | CC(=O)[CH]C(C)=O + [H] | 384 |
| C-C | [CH3] + CC(=O)C[C]=O | 358 |
| C-C | C[C]=O + [CH2]C(C)=O | 323 |

## NC(O)CC(F)(F)F

| bond | radicals formed | enthalpy of homolysis (kJ/mol) |
| --- | --- | --- |
| C-F | NC(O)C[C](F)F + [F] | 533 |
| O-H | NC([O])CC(F)(F)F + [H] | 450 |
| C-H | NC(O)[CH]C(F)(F)F + [H] | 434 |
| N-H | [NH]C(O)CC(F)(F)F + [H] | 429 |
| C-C | [CH2]C(N)O + F[C](F)F | 424 |
| C-H | N[C](O)CC(F)(F)F + [H] | 393 |
| C-O | N[CH]CC(F)(F)F + [OH] | 388 |
| C-C | N[CH]O + [CH2]C(F)(F)F | 373 |
| C-N | [NH2] + O[CH]CC(F)(F)F | 370 |

## CCc1nn[nH]n1

| bond | radicals formed | enthalpy of homolysis (kJ/mol) |
| --- | --- | --- |
| C-C | [CH2]C + [c]1nn[nH]n1 | 478 |
| N-H | CCC1=N[N]N=N1 + [H] | 457 |
| C-H | [CH2]Cc1nn[nH]n1 + [H] | 428 |
| C-H | C[CH]c1nn[nH]n1 + [H] | 380 |
| C-C | [CH3] + [CH2]c1nn[nH]n1 | 342 |

## CCc1ccc(CC)s1

| bond | radicals formed | enthalpy of homolysis (kJ/mol) |
| --- | --- | --- |
| C-H | CCc1[c]cc(CC)s1 + [H] | 481 |
| C-C | [CH2]C + CCc1cc[c]s1 | 448 |
| C-H | [CH2]Cc1ccc(CC)s1 + [H] | 425 |
| C-H | C[CH]c1ccc(CC)s1 + [H] | 351 |
| C-C | [CH3] + [CH2]c1ccc(CC)s1 | 311 |